## Computed heats of reaction (gas phase, 298.15 K, ±0.6 kcal/mol)

reaction: type; ΔH (kcal/mol)
O=CC1CCNCC1 + methylamine, CN -> CN=CC1CCNCC1 + water, O: imine formation with methylamine; -4.9
O=CC1CCNCC1 + water, O -> OC(O)C1CCNCC1: hydration of the carbonyl group; -7.4
C#CCCCCC#N + chlorine, ClCl -> C#CCCCC(Cl)C#N + hydrogen chloride, Cl: chlorination of a saturated carbon; -24.0
C#CCCCCC#N + methane, C -> acetylene, C#C + CCCCCC#N: exchange of groups with methane; 7.4
FCC#CCCl + methane, C -> fluoromethylacetylene, C#CCF + chloroethane, CCCl: exchange of groups with methane; 2.0
FCC#CCCl + methane, C -> CC#CCCl + fluoromethane, CF: exchange of groups with methane; 0.3
COCCCO -> C=CCOC + water, O: loss of water; 11.3
COCCCO -> COCCC=O + hydrogen, [H][H]: loss of hydrogen from the alcohol; 18.6
C=CC1COO1 + bromine, BrBr -> BrCC(Br)C1COO1: addition of bromine to the C=C bond; -28.6
C=CC1COO1 + hydrogen chloride, Cl -> ClCCC1COO1: addition of hydrogen chloride to the C=C bond; -15.5
NC(=O)COCCl + chlorine, ClCl -> NC(=O)COC(Cl)Cl + hydrogen chloride, Cl: chlorination of a saturated carbon; -27.7
NC(=O)COCCl + chlorine, ClCl -> NC(=O)C(Cl)OCCl + hydrogen chloride, Cl: chlorination of a saturated carbon; -28.5
O=CC1=CCCS1(=O)=O + water, O -> O=CC1(O)CCCS1(=O)=O: addition of water to the C=C bond; -11.6
O=CC1=CCCS1(=O)=O + water, O -> O=CC1C(O)CCS1(=O)=O: addition of water to the C=C bond; -11.0
CC#CCC(=O)CSC + methylamine, CN -> CC#CCC(CSC)=NC + water, O: imine formation with methylamine; -0.9
CC#CCC(=O)CSC + water, O -> CC#CCC(O)(O)CSC: hydration of the carbonyl group; -8.5